Distorted molecules: computed positions (Å) and forces (eV/Å, ±0.009); atoms in the order of the SMILES, hydrogens last

# CN(C)[C@H]1C[C@@H]1OC(F)(F)F

Energy above the relaxed shape: 0.366 eV

atom x y z Fx Fy Fz
C1 -0.368 2.169 -1.340 -1.583 -0.577 2.305
N2 0.164 0.858 -1.006 0.922 0.177 -0.077
C3 1.604 0.992 -0.664 -0.973 -2.790 -0.789
C4 -0.558 0.240 0.055 -0.028 0.002 0.880
C5 -1.867 -0.450 -0.265 1.483 -0.343 1.905
C6 -0.605 -1.269 0.061 -1.612 1.446 0.590
O7 -0.673 -1.935 1.330 -0.890 1.016 -1.484
C8 0.493 -2.151 1.872 1.836 -1.271 0.220
F9 1.229 -1.098 2.201 -0.341 1.016 0.177
F10 1.317 -2.865 1.086 0.008 -0.294 -0.676
F11 0.306 -2.869 2.945 -0.285 -0.366 1.150
H12 0.133 2.560 -2.162 0.868 0.713 -1.453
H13 -0.262 2.860 -0.459 -0.127 -0.237 -0.683
H14 -1.446 2.058 -1.560 0.521 0.205 0.010
H15 1.973 -0.047 -0.448 -0.179 0.983 -0.083
H16 2.123 1.332 -1.536 0.337 0.407 -0.388
H17 1.791 1.599 0.179 0.138 0.924 1.034
H18 -0.478 0.724 1.059 -0.166 -0.412 -0.666
H19 -2.152 -0.459 -1.261 -0.543 -0.022 -1.616
H20 -2.650 -0.435 0.486 0.221 -0.016 -0.142
H21 -0.144 -1.778 -0.749 0.392 -0.561 -0.213

# CC#CCC(=O)/C=C(/O)B(O)O

Energy above the relaxed shape: 2.198 eV

atom x y z Fx Fy Fz
C1 -1.519 3.976 -0.347 -0.481 -2.401 3.691
C2 -1.124 2.803 0.494 -0.522 1.930 -1.644
C3 -0.787 1.907 1.199 0.645 -2.415 1.669
C4 -0.413 0.697 1.994 2.705 1.300 -3.212
C5 -0.085 -0.591 1.088 -1.805 3.707 3.974
O6 -0.519 -1.587 1.583 -0.837 -2.985 0.571
C7 0.675 -0.356 -0.003 2.923 -3.097 -5.273
C8 1.133 -1.372 -0.952 -3.625 2.219 5.881
O9 1.776 -0.904 -1.923 3.363 -1.825 -5.177
B10 0.827 -2.887 -0.893 -1.036 -3.321 1.063
O11 1.428 -3.582 -1.986 -0.519 3.583 1.694
O12 0.063 -3.564 0.118 4.616 -3.677 -8.326
H13 -0.690 4.399 -0.730 2.563 1.600 -1.432
H14 -2.024 4.613 0.332 -0.413 1.089 0.406
H15 -2.191 3.667 -1.048 -1.624 -0.695 -2.126
H16 -1.108 0.460 2.694 -2.226 -0.895 1.734
H17 0.512 0.913 2.547 -0.073 -0.002 -0.182
H18 0.990 0.615 -0.285 0.006 0.876 0.116
H19 2.073 -1.746 -2.484 -0.693 2.604 1.227
H20 1.257 -4.483 -1.981 -0.476 -2.545 0.030
H21 -0.218 -3.007 0.717 -2.492 4.949 5.316